Bond dissociation enthalpies, computed (gas phase, 298.15 K, ±2 kJ/mol)

C#Cc1cc(C(=O)O)ccc1Cc1ccccc1

bond: radicals formed; bond dissociation enthalpy (kJ/mol)
- C-C: [C]#C + O=C(O)c1c[c]c(Cc2ccccc2)cc1; 588
- C-C: C#Cc1c[c]ccc1Cc1ccccc1 + O=[C]O; 449
- C-O: C#Cc1cc([C]=O)ccc1Cc1ccccc1 + hydroxyl radical ([OH]); 459
- C-C: C#Cc1[c]ccc(C(=O)O)c1 + benzyl radical ([CH2]c1ccccc1); 391
- C-C: C#Cc1cc(C(=O)O)ccc1[CH2] + phenyl radical ([c]1ccccc1); 376
- C-H: [C]#Cc1cc(C(=O)O)ccc1Cc1ccccc1 + hydrogen atom ([H]); 547
- C-H: C#Cc1[c]c(C(=O)O)ccc1Cc1ccccc1 + hydrogen atom ([H]); 481
- O-H: C#Cc1cc(C([O])=O)ccc1Cc1ccccc1 + hydrogen atom ([H]); 458
- C-H: C#Cc1cc(C(=O)O)[c]cc1Cc1ccccc1 + hydrogen atom ([H]); 476
- C-H: C#Cc1cc(C(=O)O)c[c]c1Cc1ccccc1 + hydrogen atom ([H]); 474
- C-H: C#Cc1cc(C(=O)O)ccc1[CH]c1ccccc1 + hydrogen atom ([H]); 346
- C-H: C#Cc1cc(C(=O)O)ccc1Cc1[c]cccc1 + hydrogen atom ([H]); 472
- C-H: C#Cc1cc(C(=O)O)ccc1Cc1c[c]ccc1 + hydrogen atom ([H]); 471
- C-H: C#Cc1cc(C(=O)O)ccc1Cc1cc[c]cc1 + hydrogen atom ([H]); 473

C#Cc1cc(N(C)C)ccc1F

- C-C: [C]#C + CN(C)c1c[c]c(F)cc1; 588
- C-N: C#Cc1c[c]ccc1F + C[N]C; 396
- C-N: C#Cc1cc([N]C)ccc1F + methyl radical ([CH3]); 290
- C-F: C#Cc1[c]ccc(N(C)C)c1 + fluorine atom ([F]); 529
- C-H: [C]#Cc1cc(N(C)C)ccc1F + hydrogen atom ([H]); 546
- C-H: C#Cc1[c]c(N(C)C)ccc1F + hydrogen atom ([H]); 472
- C-H: C#Cc1cc(N([CH2])C)ccc1F + hydrogen atom ([H]); 378
- C-H: C#Cc1cc(N(C)C)[c]cc1F + hydrogen atom ([H]); 467
- C-H: C#Cc1cc(N(C)C)c[c]c1F + hydrogen atom ([H]); 481

C#Cc1cc(N(C)C)ccc1NC(C)=O

- C-C: [C]#C + CC(=O)Nc1[c]cc(N(C)C)cc1; 594
- C-N: C#Cc1c[c]ccc1NC(C)=O + C[N]C; 396
- C-N: C#Cc1cc([N]C)ccc1NC(C)=O + methyl radical ([CH3]); 285
- C-N: C#Cc1[c]ccc(N(C)C)c1 + CC([NH])=O; 474
- C-N: C#Cc1cc(N(C)C)ccc1[NH] + acetyl radical (C[C]=O); 333
- C-C: C#Cc1cc(N(C)C)ccc1N[C]=O + methyl radical ([CH3]); 368
- C-H: [C]#Cc1cc(N(C)C)ccc1NC(C)=O + hydrogen atom ([H]); 513
- C-H: C#Cc1[c]c(N(C)C)ccc1NC(C)=O + hydrogen atom ([H]); 471
- C-H: C#Cc1cc(N([CH2])C)ccc1NC(C)=O + hydrogen atom ([H]); 377
- C-H: C#Cc1cc(N(C)C)[c]cc1NC(C)=O + hydrogen atom ([H]); 465
- C-H: C#Cc1cc(N(C)C)c[c]c1NC(C)=O + hydrogen atom ([H]); 474
- N-H: C#Cc1cc(N(C)C)ccc1[N]C(C)=O + hydrogen atom ([H]); 391
- C-H: C#Cc1cc(N(C)C)ccc1NC([CH2])=O + hydrogen atom ([H]); 408

C#Cc1cc(SC)ccc1C(C)=O

- C-C: [C]#C + CSc1c[c]c(C(C)=O)cc1; 567
- C-S: C#Cc1c[c]ccc1C(C)=O + C[S]; 366
- C-S: C#Cc1cc([S])ccc1C(C)=O + methyl radical ([CH3]); 290
- C-C: C#Cc1[c]ccc(SC)c1 + acetyl radical (C[C]=O); 407
- C-C: C#Cc1cc(SC)ccc1[C]=O + methyl radical ([CH3]); 349
- C-H: [C]#Cc1cc(SC)ccc1C(C)=O + hydrogen atom ([H]); 548
- C-H: C#Cc1[c]c(SC)ccc1C(C)=O + hydrogen atom ([H]); 474
- C-H: C#Cc1cc(S[CH2])ccc1C(C)=O + hydrogen atom ([H]); 396
- C-H: C#Cc1cc(SC)[c]cc1C(C)=O + hydrogen atom ([H]); 471
- C-H: C#Cc1cc(SC)c[c]c1C(C)=O + hydrogen atom ([H]); 480
- C-H: C#Cc1cc(SC)ccc1C([CH2])=O + hydrogen atom ([H]); 399

C#Cc1cc(SC)ccc1C=C

- C-C: [C]#C + C=Cc1[c]cc(SC)cc1; 585
- C-S: C#Cc1c[c]ccc1C=C + C[S]; 364
- C-S: C#Cc1cc([S])ccc1C=C + methyl radical ([CH3]); 280
- C-C: C#Cc1[c]ccc(SC)c1 + vinyl radical ([CH]=C); 494
- C-H: [C]#Cc1cc(SC)ccc1C=C + hydrogen atom ([H]); 541
- C-H: C#Cc1[c]c(SC)ccc1C=C + hydrogen atom ([H]); 474
- C-H: C#Cc1cc(S[CH2])ccc1C=C + hydrogen atom ([H]); 394
- C-H: C#Cc1cc(SC)[c]cc1C=C + hydrogen atom ([H]); 471
- C-H: C#Cc1cc(SC)c[c]c1C=C + hydrogen atom ([H]); 469
- C-H: C#Cc1cc(SC)ccc1[C]=C + hydrogen atom ([H]); 426
- C-H: [CH]=Cc1ccc(SC)cc1C#C + hydrogen atom ([H]); 463

C#Cc1ccc(Br)c(OC)c1

- C-C: [C]#C + COc1c[c]ccc1Br; 585
- C-Br: C#Cc1cc[c]c(OC)c1 + bromine atom ([Br]); 339
- C-O: C#Cc1c[c]c(Br)cc1 + methoxy radical (C[O]); 427
- C-O: C#Cc1ccc(Br)c([O])c1 + methyl radical ([CH3]); 273
- C-H: [C]#Cc1ccc(Br)c(OC)c1 + hydrogen atom ([H]); 545
- C-H: C#Cc1[c]cc(Br)c(OC)c1 + hydrogen atom ([H]); 481
- C-H: C#Cc1c[c]c(Br)c(OC)c1 + hydrogen atom ([H]); 477
- C-H: C#Cc1ccc(Br)c(O[CH2])c1 + hydrogen atom ([H]); 412
- C-H: C#Cc1[c]c(OC)c(Br)cc1 + hydrogen atom ([H]); 476